## Bond dissociation enthalpies (computed, isolated molecules, 298.15 K, machine-learned potential, ±0.4 kcal/mol)

### O=C(C1CC1)C1CO1

bond	radicals formed	bond dissociation enthalpy (kcal/mol)
C-C	O=[C]C1CO1 + [CH]1CC1	98.0
C-C	O=[C]C1CC1 + [CH]1CO1	89.7
C-H	O=C([C]1CC1)C1CO1 + hydrogen atom, [H]	105.8
C-H	O=C(C1[CH]C1)C1CO1 + hydrogen atom, [H]	109.4
C-H	O=C([C]1CO1)C1CC1 + hydrogen atom, [H]	98.3
C-H	O=C(C1CC1)C1[CH]O1 + hydrogen atom, [H]	104.1

### O=C(CCO)C1CC1

bond	radicals formed	bond dissociation enthalpy (kcal/mol)
C-C	O=[C]C1CC1 + [CH2]CO	87.4
C-C	[CH2]C(=O)C1CC1 + [CH2]O	83.6
C-O	[CH2]CC(=O)C1CC1 + hydroxyl radical, [OH]	96.3
C-C	O=[C]CCO + [CH]1CC1	97.2
C-H	O=C([CH]CO)C1CC1 + hydrogen atom, [H]	93.9
C-H	O=C(C[CH]O)C1CC1 + hydrogen atom, [H]	94.8
O-H	[O]CCC(=O)C1CC1 + hydrogen atom, [H]	107.7
C-H	O=C(CCO)[C]1CC1 + hydrogen atom, [H]	105.9
C-H	O=C(CCO)C1[CH]C1 + hydrogen atom, [H]	109.6

### O=C(CCl)C1CC1

bond	radicals formed	bond dissociation enthalpy (kcal/mol)
C-C	O=[C]C1CC1 + [CH2]Cl	80.4
C-Cl	[CH2]C(=O)C1CC1 + chlorine atom, [Cl]	76.0
C-C	O=[C]CCl + [CH]1CC1	95.8
C-H	O=C([CH]Cl)C1CC1 + hydrogen atom, [H]	89.6
C-H	O=C(CCl)[C]1CC1 + hydrogen atom, [H]	105.4
C-H	O=C(CCl)C1[CH]C1 + hydrogen atom, [H]	109.6

### O=C(CF)C1CC1

bond	radicals formed	bond dissociation enthalpy (kcal/mol)
C-C	O=[C]C1CC1 + [CH2]F	83.7
C-F	[CH2]C(=O)C1CC1 + fluorine atom, [F]	104.1
C-C	O=[C]CF + [CH]1CC1	97.0
C-H	O=C([CH]F)C1CC1 + hydrogen atom, [H]	90.8
C-H	O=C(CF)[C]1CC1 + hydrogen atom, [H]	105.4
C-H	O=C(CF)C1[CH]C1 + hydrogen atom, [H]	109.6

### O=C([SiH3])C1CC1

bond	radicals formed	bond dissociation enthalpy (kcal/mol)
C-Si	O=[C]C1CC1 + [SiH3]	71.0
C-C	O=[C][SiH3] + [CH]1CC1	86.7
Si-H	O=C([SiH2])C1CC1 + hydrogen atom, [H]	88.8
C-H	O=C([SiH3])[C]1CC1 + hydrogen atom, [H]	109.6
C-H	O=C([SiH3])C1[CH]C1 + hydrogen atom, [H]	109.5

### C1=CC2CCC1C2

bond	radicals formed	bond dissociation enthalpy (kcal/mol)
C-H	[C]1=CC2CCC1C2 + hydrogen atom, [H]	113.8
C-H	C1=CC2CC[C]1C2 + hydrogen atom, [H]	108.2
C-H	[CH]1CC2C=CC1C2 + hydrogen atom, [H]	99.2
C-H	[CH]1C2C=CC1CC2 + hydrogen atom, [H]	104.8

### C=CC1=CC2CCC1C2

bond	radicals formed	bond dissociation enthalpy (kcal/mol)
C-C	vinyl radical, [CH]=C + [C]1=CC2CCC1C2	120.6
C-H	[CH]=CC1=CC2CCC1C2 + hydrogen atom, [H]	111.5
C-H	C=[C]C1=CC2CCC1C2 + hydrogen atom, [H]	99.9
C-H	C=CC1=[C]C2CCC1C2 + hydrogen atom, [H]	114.3
C-H	C=CC1=C[C]2CCC1C2 + hydrogen atom, [H]	108.1
C-H	C=CC1=CC2[CH]CC1C2 + hydrogen atom, [H]	99.0
C-H	C=CC1=CC2C[CH]C1C2 + hydrogen atom, [H]	99.5
C-H	C=CC1=CC2CC[C]1C2 + hydrogen atom, [H]	108.2
C-H	C=CC1=CC2[CH]C1CC2 + hydrogen atom, [H]	104.7

### CC1=CC2CCC1C2

bond	radicals formed	bond dissociation enthalpy (kcal/mol)
C-C	methyl radical, [CH3] + [C]1=CC2CCC1C2	106.0
C-H	[CH2]C1=CC2CCC1C2 + hydrogen atom, [H]	85.7
C-H	CC1=[C]C2CCC1C2 + hydrogen atom, [H]	114.1
C-H	CC1=C[C]2CCC1C2 + hydrogen atom, [H]	108.0
C-H	CC1=CC2[CH]CC1C2 + hydrogen atom, [H]	99.3
C-H	CC1=CC2C[CH]C1C2 + hydrogen atom, [H]	99.2
C-H	CC1=CC2CC[C]1C2 + hydrogen atom, [H]	108.1
C-H	CC1=CC2[CH]C1CC2 + hydrogen atom, [H]	105.6